# Calculated isomers of C4H7NO2S (gas phase, 298.15 K, machine-learned potential, ±0.8 kJ/mol)

{"isomer": "COC(=O)/C=N/CS", "relative_enthalpy_kj_per_mol": 0.0}
{"isomer": "COC(=O)/C=N\\CS", "relative_enthalpy_kj_per_mol": 4.3}